Enthalpies of isomers, computed (gas phase, 298.15 K)

**C9H18N2O (±0.2 kcal/mol)**

isomer,enthalpy above the lowest of these (kcal/mol)
C1CO[C@H]2CNCNCC[C@H]2C1,1.9
C1CO[C@H]2CNCNCC[C@@H]2C1,0.0

**C2H8B2O4S (±0.4 kcal/mol)**

isomer,enthalpy above the lowest of these (kcal/mol)
CS(=O)(=O)CBB(O)O,18.4
CS(=O)(=O)BCB(O)O,0.0

**C10H9BrO2 (±0.2 kcal/mol)**

isomer,enthalpy above the lowest of these (kcal/mol)
CC(=O)O/C=C/c1cccc(Br)c1,0.4
CC(=O)O/C=C\c1cccc(Br)c1,0.0

**C12H22FN3O2 (±0.3 kcal/mol)**

isomer,enthalpy above the lowest of these (kcal/mol)
CO[C@H]1C[C@H]2CNC[C@]2(F)[C@@](CN)(NC(C)=O)C1,3.0
CO[C@H]1C[C@@H]2CNC[C@]2(F)[C@@](CN)(NC(C)=O)C1,1.4
CO[C@H]1C[C@H]2CNC[C@@]2(F)[C@](CN)(NC(C)=O)C1,1.0
CO[C@H]1C[C@@H]2CNC[C@]2(F)[C@](CN)(NC(C)=O)C1,0.0

**C11H8N2O (±0.6 kcal/mol)**

isomer,enthalpy above the lowest of these (kcal/mol)
C#C[C@H](C#N)NC(=O)c1ccccc1,12.0
C#CCNC(=O)c1cccc(C#N)c1,4.4
C#Cc1cccc(C(=O)NCC#N)c1,4.2
C#Cc1cccc(NC(=O)CC#N)c1,0.2
C#CCC(=O)Nc1cccc(C#N)c1,0.0

**C5H11N2OP (±0.19 kcal/mol)**

isomer,enthalpy above the lowest of these (kcal/mol)
CP(C)/C=N\CC(N)=O,2.0
CP(C)/C=N/CC(N)=O,0.0

**C6H9BrF3N (±0.5 kcal/mol)**

isomer,enthalpy above the lowest of these (kcal/mol)
FC(F)(F)C1CCN(Br)CC1,23.8
C[C@H](Br)[C@H]1C[C@@H](C(F)(F)F)N1,23.4
FC(F)(F)N1CCC(Br)CC1,4.3
FC(F)(F)[C@H]1CCC[C@H](Br)N1,0.0

**C10H17N (±0.2 kcal/mol)**

isomer,enthalpy above the lowest of these (kcal/mol)
CC(C)[C@H]1CCCC[C@@H]1C#N,0.3
CC(C)[C@H]1CCCC[C@H]1C#N,0.0